Conformers (calculated, gas phase, atoms numbered as in the SMILES, hydrogens last, ±0.1 kcal/mol):

**O=CN(C[SiH3])CC(=O)O**

conformer: shape, energy above the lowest (kcal/mol)
- 1: O1-C2-N3-C4 -174°; C2-N3-C4-Si5 110°; C2-N3-C6-C7 -81°; N3-C6-C7-O8 -9°; C6-C7-O9-H18 180°, 0.00
- 2: O1-C2-N3-C4 172°; C2-N3-C4-Si5 121°; C2-N3-C6-C7 90°; N3-C6-C7-O8 1°; C6-C7-O9-H18 179°, 0.23
- 3: O1-C2-N3-C4 -176°; C2-N3-C4-Si5 121°; C2-N3-C6-C7 -79°; N3-C6-C7-O8 -117°; C6-C7-O9-H18 -1°; hydrogen bond O9-H···O1 1.76 Å, 0.29
- 4: O1-C2-N3-C4 174°; C2-N3-C4-Si5 106°; C2-N3-C6-C7 79°; N3-C6-C7-O8 115°; C6-C7-O9-H18 2°; hydrogen bond O9-H···O1 1.79 Å, 0.54
- 5: O1-C2-N3-C4 -2°; C2-N3-C4-Si5 -93°; C2-N3-C6-C7 90°; N3-C6-C7-O8 -10°; C6-C7-O9-H18 178°, 0.76

**O=CN(C[SiH3])CC(F)(F)F**

- 1: O1-C2-N3-C4 1°; C2-N3-C4-Si5 93°; C2-N3-C6-C7 97°; N3-C6-C7-F8 -180°, 0.00
- 2: O1-C2-N3-C4 -177°; C2-N3-C4-Si5 105°; C2-N3-C6-C7 102°; N3-C6-C7-F8 65°, 0.60
- 3: O1-C2-N3-C4 3°; C2-N3-C4-Si5 -74°; C2-N3-C6-C7 112°; N3-C6-C7-F8 65°, 0.78
- 4: O1-C2-N3-C4 -175°; C2-N3-C4-Si5 -70°; C2-N3-C6-C7 111°; N3-C6-C7-F8 -55°, 1.47